Enthalpies of isomers (computed, isolated molecules, 298.15 K)

C10H11N3O (±3 kJ/mol)

isomer	enthalpy above the lowest of these (kJ/mol)
CNc1cccc2nncc(OC)c12	82
COc1ccccc1Nc1cc[nH]n1	36
CCOc1nncc2cccc(N)c12	0

C8H9F3O2 (±1 kJ/mol)

isomer	enthalpy above the lowest of these (kJ/mol)
FC(F)(F)O[C@H]1CCC=C1[C@@H]1CO1	4
FC(F)(F)O[C@H]1CCC=C1[C@H]1CO1	0

C5H8ClNO2 (±1.7 kJ/mol)

isomer	enthalpy above the lowest of these (kJ/mol)
N#CC[C@H](O)[C@@H](O)CCl	29
CC(=O)CN(C=O)CCl	0

C13H18F2NOPS2 (±1.3 kJ/mol)

isomer	enthalpy above the lowest of these (kJ/mol)
C#CC(F)(F)[C@H]1[C@H]2SCSC[C@H]2C[C@@]1(/C=N\O)P(C)C	30
C#CC(F)(F)[C@H]1[C@H]2SCSC[C@@H]2C[C@@]1(/C=N\O)P(C)C	28
C#CC(F)(F)[C@H]1[C@H]2SCSC[C@H]2C[C@@]1(/C=N/O)P(C)C	14
C#CC(F)(F)[C@H]1[C@@H]2SCSC[C@H]2C[C@]1(/C=N/O)P(C)C	0

C9H9BrS2 (±0.9 kJ/mol)

isomer	enthalpy above the lowest of these (kJ/mol)
C=C[C@H](Br)S/C=C\c1cccs1	3
C=C[C@H](Br)S/C=C/c1cccs1	0

C20H37N (±1.3 kJ/mol)

isomer	enthalpy above the lowest of these (kJ/mol)
C1CCC[C@H](CCC[C@H]2CC[C@@H]3CCCC[C@@H]3C2)NCC1	11
C1CCC[C@H](CCC[C@H]2CC[C@H]3CCCC[C@@H]3C2)NCC1	8
C1CCC[C@H](CCC[C@@H]2CC[C@H]3CCCC[C@H]3C2)NCC1	4
C1CCC[C@H](CCC[C@H]2CC[C@@H]3CCCC[C@H]3C2)NCC1	0

C7H13NO (±0.8 kJ/mol)

isomer	enthalpy above the lowest of these (kJ/mol)
CC(C)[C@H]1C[C@@H]1C(N)=O	2
CC(C)[C@H]1C[C@H]1C(N)=O	0

C8H14O3 (±2 kJ/mol)

isomer	enthalpy above the lowest of these (kJ/mol)
COC(=O)CC(=O)CC(C)C	43
CCC(=O)OC(=O)CC(C)C	0